# Calculated vibrations (isolated molecules, harmonic)

## COc1cn(CCc2nnnc3ccccc23)cn1, C13H13N5O

Frequencies (harmonic, cm-1): 15, 34, 56, 67, 95, 96, 159, 171, 184, 229, 240, 287, 334, 347, 420, 447, 453, 459, 493, 503, 524, 572, 626, 640, 648, 653, 686, 717, 724, 735, 779, 815, 818, 837, 887, 894, 911, 962, 975, 984, 986, 1012, 1036, 1048, 1064, 1080, 1097, 1159, 1166, 1186, 1190, 1204, 1218, 1236, 1256, 1264, 1284, 1297, 1345, 1358, 1383, 1394, 1407, 1432, 1457, 1464, 1480, 1486, 1495, 1497, 1513, 1527, 1544, 1564, 1618, 1620, 1661, 3048, 3069, 3070, 3122, 3122, 3130, 3163, 3190, 3202, 3212, 3217, 3251, 3282
Zero-point energy: 158.1 kcal/mol
Entropy at 298.15 K (vibrations below 60 cm^-1 counted as 60): 529.0 J/(mol K)
Rotational constants (GHz): 0.627, 0.314, 0.239

## COc1cn[nH]n1, C3H5N3O

Frequencies (harmonic, cm-1): 100, 192, 251, 353, 424, 490, 700, 711, 724, 835, 980, 1011, 1079, 1163, 1188, 1195, 1225, 1266, 1382, 1437, 1468, 1497, 1512, 1522, 1605, 3050, 3125, 3173, 3292, 3700
Zero-point energy: 58.1 kcal/mol
Entropy at 298.15 K (vibrations below 60 cm^-1 counted as 60): 327.2 J/(mol K)
Rotational constants (GHz): 8.085, 2.151, 1.717

## COc1cnc(B(O)O)c(N(C)[C@@H](Br)N(C)C)c1, C10H17BBrN3O3

Frequencies (harmonic, cm-1): 31, 54, 67, 72, 86, 107, 117, 128, 139, 167, 179, 186, 214, 230, 235, 249, 266, 281, 292, 315, 333, 355, 383, 438, 471, 481, 494, 527, 561, 570, 607, 649, 666, 671, 701, 742, 755, 793, 888, 901, 923, 932, 1027, 1028, 1067, 1070, 1078, 1090, 1116, 1125, 1140, 1151, 1171, 1180, 1193, 1217, 1224, 1236, 1258, 1282, 1310, 1323, 1362, 1400, 1415, 1433, 1445, 1467, 1474, 1479, 1481, 1490, 1496, 1503, 1508, 1508, 1512, 1516, 1519, 1531, 1605, 1632, 2958, 2964, 3029, 3039, 3042, 3100, 3101, 3106, 3134, 3167, 3167, 3170, 3172, 3186, 3223, 3723, 3842
Zero-point energy: 177.9 kcal/mol
Entropy at 298.15 K (vibrations below 60 cm^-1 counted as 60): 600.0 J/(mol K)
Rotational constants (GHz): 0.379, 0.274, 0.176

## COc1cnc(C#N)cc1C(F)(F)C(C)(C)C, C12H14F2N2O

Frequencies (harmonic, cm-1): 46, 62, 66, 85, 120, 134, 172, 204, 219, 239, 262, 272, 276, 289, 304, 305, 334, 341, 355, 371, 413, 421, 478, 496, 504, 534, 550, 606, 637, 668, 704, 736, 778, 835, 887, 914, 931, 960, 962, 972, 1017, 1041, 1060, 1073, 1114, 1146, 1180, 1201, 1209, 1247, 1272, 1276, 1297, 1307, 1322, 1332, 1401, 1406, 1407, 1436, 1483, 1488, 1492, 1499, 1511, 1513, 1513, 1515, 1528, 1534, 1603, 1639, 2287, 3033, 3040, 3042, 3049, 3108, 3113, 3118, 3125, 3128, 3137, 3140, 3170, 3212, 3226
Zero-point energy: 153.6 kcal/mol
Entropy at 298.15 K (vibrations below 60 cm^-1 counted as 60): 538.9 J/(mol K)
Rotational constants (GHz): 0.642, 0.387, 0.285